Effects of one substituent (computed, gas phase, 298.15 K, ±0.5 kcal/mol):

**Bond dissociation enthalpy**

{"substituent": "amino", "molecule": "NCCCCOP(=O)(O)O", "product": "NCC[CH]COP(=O)(O)O + [H]", "bond_dissociation_enthalpy_kcal_per_mol": 95.6}
{"substituent": "carbamoyl", "molecule": "NC(=O)CCCCOP(=O)(O)O", "product": "NC(=O)CC[CH]COP(=O)(O)O + [H]", "bond_dissociation_enthalpy_kcal_per_mol": 98.9}
{"substituent": "bromo", "molecule": "O=P(O)(O)OCCCCBr", "product": "O=P(O)(O)OC[CH]CCBr + [H]", "bond_dissociation_enthalpy_kcal_per_mol": 99.1}
{"substituent": "cyano", "molecule": "N#CCCCCOP(=O)(O)O", "product": "N#CCC[CH]COP(=O)(O)O + [H]", "bond_dissociation_enthalpy_kcal_per_mol": 99.5}
{"substituent": "benzyl", "molecule": "O=P(O)(O)OCCCCCc1ccccc1", "product": "O=P(O)(O)OC[CH]CCCc1ccccc1 + [H]", "bond_dissociation_enthalpy_kcal_per_mol": 99.6}
{"substituent": "trifluoromethyl", "molecule": "O=P(O)(O)OCCCCC(F)(F)F", "product": "O=P(O)(O)OC[CH]CCC(F)(F)F + [H]", "bond_dissociation_enthalpy_kcal_per_mol": 100.0}
{"substituent": "H", "molecule": "CCCCOP(=O)(O)O", "product": "CC[CH]COP(=O)(O)O + [H]", "bond_dissociation_enthalpy_kcal_per_mol": 100.0}
{"substituent": "vinyl", "molecule": "C=CCCCCOP(=O)(O)O", "product": "C=CCC[CH]COP(=O)(O)O + [H]", "bond_dissociation_enthalpy_kcal_per_mol": 100.2}

**Deprotonation enthalpy**

{"substituent": "carboxy", "molecule": "O=C(O)CCC[N+](=O)[O-]", "product": "O=C(O)CC[CH-][N+](=O)[O-]", "deprotonation_enthalpy_kcal_per_mol": 338.4}
{"substituent": "methylsulfonyl", "molecule": "CS(=O)(=O)CCC[N+](=O)[O-]", "product": "CS(=O)(=O)CC[CH-][N+](=O)[O-]", "deprotonation_enthalpy_kcal_per_mol": 339.9}
{"substituent": "nitro", "molecule": "O=[N+]([O-])CCC[N+](=O)[O-]", "product": "O=[N+]([O-])[CH-]CC[N+](=O)[O-]", "deprotonation_enthalpy_kcal_per_mol": 341.5}
{"substituent": "cyanomethyl", "molecule": "N#CCCCC[N+](=O)[O-]", "product": "N#CCCC[CH-][N+](=O)[O-]", "deprotonation_enthalpy_kcal_per_mol": 345.7}
{"substituent": "formyl", "molecule": "O=CCCC[N+](=O)[O-]", "product": "O=CCC[CH-][N+](=O)[O-]", "deprotonation_enthalpy_kcal_per_mol": 349.6}
{"substituent": "methylthio", "molecule": "CSCCC[N+](=O)[O-]", "product": "CSCC[CH-][N+](=O)[O-]", "deprotonation_enthalpy_kcal_per_mol": 349.9}
{"substituent": "fluoro", "molecule": "O=[N+]([O-])CCCF", "product": "O=[N+]([O-])[CH-]CCF", "deprotonation_enthalpy_kcal_per_mol": 350.0}
{"substituent": "acetoxy", "molecule": "CC(=O)OCCC[N+](=O)[O-]", "product": "CC(=O)OCC[CH-][N+](=O)[O-]", "deprotonation_enthalpy_kcal_per_mol": 350.9}
{"substituent": "aminomethyl", "molecule": "NCCCC[N+](=O)[O-]", "product": "NCCC[CH-][N+](=O)[O-]", "deprotonation_enthalpy_kcal_per_mol": 351.0}
{"substituent": "ethynyl", "molecule": "C#CCCC[N+](=O)[O-]", "product": "C#CCC[CH-][N+](=O)[O-]", "deprotonation_enthalpy_kcal_per_mol": 351.4}
{"substituent": "propargyl", "molecule": "C#CCCCC[N+](=O)[O-]", "product": "C#CCCC[CH-][N+](=O)[O-]", "deprotonation_enthalpy_kcal_per_mol": 352.2}
{"substituent": "methoxycarbonyl", "molecule": "COC(=O)CCC[N+](=O)[O-]", "product": "COC(=O)CC[CH-][N+](=O)[O-]", "deprotonation_enthalpy_kcal_per_mol": 352.4}
{"substituent": "amino", "molecule": "NCCC[N+](=O)[O-]", "product": "NCC[CH-][N+](=O)[O-]", "deprotonation_enthalpy_kcal_per_mol": 352.6}
{"substituent": "benzyl", "molecule": "O=[N+]([O-])CCCCc1ccccc1", "product": "O=[N+]([O-])[CH-]CCCc1ccccc1", "deprotonation_enthalpy_kcal_per_mol": 353.0}
{"substituent": "2-hydroxyethyl", "molecule": "O=[N+]([O-])CCCCCO", "product": "O=[N+]([O-])[CH-]CCCCO", "deprotonation_enthalpy_kcal_per_mol": 353.7}
{"substituent": "hydroxymethyl", "molecule": "O=[N+]([O-])CCCCO", "product": "O=[N+]([O-])[CH-]CCCO", "deprotonation_enthalpy_kcal_per_mol": 353.8}
{"substituent": "vinyl", "molecule": "C=CCCC[N+](=O)[O-]", "product": "C=CCC[CH-][N+](=O)[O-]", "deprotonation_enthalpy_kcal_per_mol": 354.2}
{"substituent": "dimethylamino", "molecule": "CN(C)CCC[N+](=O)[O-]", "product": "CN(C)CC[CH-][N+](=O)[O-]", "deprotonation_enthalpy_kcal_per_mol": 355.1}
{"substituent": "tert-butyl", "molecule": "CC(C)(C)CCC[N+](=O)[O-]", "product": "CC(C)(C)CC[CH-][N+](=O)[O-]", "deprotonation_enthalpy_kcal_per_mol": 355.2}
{"substituent": "H", "molecule": "CCC[N+](=O)[O-]", "product": "CC[CH-][N+](=O)[O-]", "deprotonation_enthalpy_kcal_per_mol": 356.6}

**Proton affinity**

{"substituent": "cyano", "molecule": "CC(C)(C)CC(=O)c1cccc(C#N)c1", "product": "CC(C)(C)CC(=[OH+])c1cccc(C#N)c1", "proton_affinity_kcal_per_mol": 201.7}
{"substituent": "fluoro", "molecule": "CC(C)(C)CC(=O)c1cccc(F)c1", "product": "CC(C)(C)CC(=[OH+])c1cccc(F)c1", "proton_affinity_kcal_per_mol": 204.5}
{"substituent": "methylsulfonyl", "molecule": "CC(C)(C)CC(=O)c1cccc(S(C)(=O)=O)c1", "product": "CC(C)(C)CC(=[OH+])c1cccc(S(C)(=O)=O)c1", "proton_affinity_kcal_per_mol": 205.2}
{"substituent": "formyl", "molecule": "CC(C)(C)CC(=O)c1cccc(C=O)c1", "product": "CC(C)(C)CC(=[OH+])c1cccc(C=O)c1", "proton_affinity_kcal_per_mol": 206.4}
{"substituent": "chloro", "molecule": "CC(C)(C)CC(=O)c1cccc(Cl)c1", "product": "CC(C)(C)CC(=[OH+])c1cccc(Cl)c1", "proton_affinity_kcal_per_mol": 206.8}
{"substituent": "bromo", "molecule": "CC(C)(C)CC(=O)c1cccc(Br)c1", "product": "CC(C)(C)CC(=[OH+])c1cccc(Br)c1", "proton_affinity_kcal_per_mol": 207.0}
{"substituent": "carbamoyl", "molecule": "CC(C)(C)CC(=O)c1cccc(C(N)=O)c1", "product": "CC(C)(C)CC(=[OH+])c1cccc(C(N)=O)c1", "proton_affinity_kcal_per_mol": 207.0}
{"substituent": "methoxycarbonyl", "molecule": "COC(=O)c1cccc(C(=O)CC(C)(C)C)c1", "product": "COC(=O)c1cccc(C(=[OH+])CC(C)(C)C)c1", "proton_affinity_kcal_per_mol": 207.2}
{"substituent": "carboxy", "molecule": "CC(C)(C)CC(=O)c1cccc(C(=O)O)c1", "product": "CC(C)(C)CC(=[OH+])c1cccc(C(=O)O)c1", "proton_affinity_kcal_per_mol": 207.8}
{"substituent": "ethynyl", "molecule": "C#Cc1cccc(C(=O)CC(C)(C)C)c1", "product": "C#Cc1cccc(C(=[OH+])CC(C)(C)C)c1", "proton_affinity_kcal_per_mol": 208.9}
{"substituent": "mercapto", "molecule": "CC(C)(C)CC(=O)c1cccc(S)c1", "product": "CC(C)(C)CC(=[OH+])c1cccc(S)c1", "proton_affinity_kcal_per_mol": 209.2}
{"substituent": "methoxy", "molecule": "COc1cccc(C(=O)CC(C)(C)C)c1", "product": "COc1cccc(C(=[OH+])CC(C)(C)C)c1", "proton_affinity_kcal_per_mol": 209.8}
{"substituent": "H", "molecule": "CC(C)(C)CC(=O)c1ccccc1", "product": "CC(C)(C)CC(=[OH+])c1ccccc1", "proton_affinity_kcal_per_mol": 210.4}
{"substituent": "isopropyl", "molecule": "CC(C)c1cccc(C(=O)CC(C)(C)C)c1", "product": "CC(C)c1cccc(C(=[OH+])CC(C)(C)C)c1", "proton_affinity_kcal_per_mol": 210.8}
{"substituent": "acetoxy", "molecule": "CC(=O)Oc1cccc(C(=O)CC(C)(C)C)c1", "product": "CC(=O)Oc1cccc(C(=[OH+])CC(C)(C)C)c1", "proton_affinity_kcal_per_mol": 210.9}
{"substituent": "methylthio", "molecule": "CSc1cccc(C(=O)CC(C)(C)C)c1", "product": "CSc1cccc(C(=[OH+])CC(C)(C)C)c1", "proton_affinity_kcal_per_mol": 211.1}
{"substituent": "hydroxymethyl", "molecule": "CC(C)(C)CC(=O)c1cccc(CO)c1", "product": "CC(C)(C)CC(=[OH+])c1cccc(CO)c1", "proton_affinity_kcal_per_mol": 211.9}
{"substituent": "methyl", "molecule": "Cc1cccc(C(=O)CC(C)(C)C)c1", "product": "Cc1cccc(C(=[OH+])CC(C)(C)C)c1", "proton_affinity_kcal_per_mol": 212.2}
{"substituent": "amino", "molecule": "CC(C)(C)CC(=O)c1cccc(N)c1", "product": "CC(C)(C)CC(=[OH+])c1cccc(N)c1", "proton_affinity_kcal_per_mol": 213.7}
{"substituent": "acetamido", "molecule": "CC(=O)Nc1cccc(C(=O)CC(C)(C)C)c1", "product": "CC(=O)Nc1cccc(C(=[OH+])CC(C)(C)C)c1", "proton_affinity_kcal_per_mol": 214.6}